**Calculated conformers (isolated molecules, atoms numbered as in the SMILES, hydrogens last, machine-learned potential, ±0.4 kJ/mol)**

**C=C[C@@H](CCO)C[C@H](C=C)NC(C)=O**

conformer	shape	ΔE (kJ/mol)
1	C1-C2-C3-C4 110°; C2-C3-C4-C5 48°; C3-C4-C5-O6 56°; C4-C5-O6-H23 51°; C2-C3-C7-C8 170°; hydrogen bond O6-H···O14 1.95 Å	0.0
2	C1-C2-C3-C4 114°; C2-C3-C4-C5 -67°; C3-C4-C5-O6 -60°; C4-C5-O6-H23 -61°; C2-C3-C7-C8 59°	6.8
3	C1-C2-C3-C4 115°; C2-C3-C4-C5 -62°; C3-C4-C5-O6 -60°; C4-C5-O6-H23 -178°; C2-C3-C7-C8 57°	7.8
4	C1-C2-C3-C4 116°; C2-C3-C4-C5 -63°; C3-C4-C5-O6 180°; C4-C5-O6-H23 61°; C2-C3-C7-C8 66°	9.0
5	C1-C2-C3-C4 107°; C2-C3-C4-C5 -65°; C3-C4-C5-O6 -61°; C4-C5-O6-H23 179°; C2-C3-C7-C8 68°	9.3

**CCC(=O)C(=O)CCC#N**

conformer	shape	ΔE (kJ/mol)
1	C1-C2-C3-O4 0°; C2-C3-C5-O6 0°; C3-C5-C7-C8 180°; C5-C7-C8-C9 180°	0.0
2	C1-C2-C3-O4 0°; C2-C3-C5-O6 5°; C3-C5-C7-C8 171°; C5-C7-C8-C9 -69°	1.3
3	C1-C2-C3-O4 100°; C2-C3-C5-O6 -5°; C3-C5-C7-C8 180°; C5-C7-C8-C9 180°	3.9
4	C1-C2-C3-O4 104°; C2-C3-C5-O6 -12°; C3-C5-C7-C8 -171°; C5-C7-C8-C9 69°	4.4

19
CCC(=O)C(=O)CCC#N conformer 1, 0.0 kJ/mol
C -2.1350 -1.5324 2.2961
C -1.7626 -0.3825 1.3803
C -0.4651 -0.6128 0.6621
O 0.2222 -1.6013 0.7841
C 0.0043 0.4989 -0.2897
O -0.6601 1.5007 -0.4283
C 1.3047 0.2585 -1.0077
C 1.6493 1.4298 -1.9191
C 2.9132 1.2032 -2.6176
N 3.9144 1.0038 -3.1598
H -3.0795 -1.3276 2.7948
H -1.3704 -1.6888 3.0538
H -2.2333 -2.4594 1.7354
H -2.5267 -0.1964 0.6220
H -1.6739 0.5625 1.9210
H 2.0840 0.0854 -0.2641
H 1.2274 -0.6763 -1.5646
H 0.8626 1.5842 -2.6555
H 1.7246 2.3506 -1.3433

19
CCC(=O)C(=O)CCC#N conformer 2, 1.3 kJ/mol
C 3.0012 0.3404 1.5371
C 1.6254 -0.2699 1.3519
C 0.8025 0.4595 0.3314
O 1.1744 1.4334 -0.2842
C -0.6127 -0.0780 0.0723
O -1.0490 -0.9901 0.7351
C -1.4025 0.6144 -1.0096
C -2.6983 -0.1219 -1.3281
C -2.4415 -1.4020 -1.9892
N -2.2112 -2.3977 -2.5289
H 3.5653 -0.2177 2.2807
H 2.9263 1.3751 1.8647
H 3.5586 0.3329 0.6029
H 1.6775 -1.3157 1.0398
H 1.0531 -0.2868 2.2820
H -0.7741 0.7302 -1.8920
H -1.6171 1.6275 -0.6639
H -3.2587 -0.3160 -0.4153
H -3.3191 0.4825 -1.9868

19
CCC(=O)C(=O)CCC#N conformer 3, 3.9 kJ/mol
C -2.6948 0.6221 -1.1566
C -1.3711 0.6586 -1.9259
C -0.3716 -0.2528 -1.2776
O -0.1067 -1.3676 -1.6687
C 0.3298 0.2625 -0.0091
O 0.1326 1.3908 0.3819
C 1.2533 -0.7056 0.6791
C 1.8831 -0.0768 1.9156
C 2.7793 -1.0154 2.5882
N 3.4815 -1.7746 3.1043
H -3.4250 1.2660 -1.6410
H -2.5608 0.9731 -0.1352
H -3.0974 -0.3890 -1.1303
H -1.5095 0.3159 -2.9487
H -0.9797 1.6747 -1.9297
H 0.6893 -1.6056 0.9281
H 2.0096 -1.0306 -0.0367
H 2.4452 0.8155 1.6450
H 1.1128 0.2389 2.6173

19
CCC(=O)C(=O)CCC#N conformer 4, 4.4 kJ/mol
C -0.8227 1.2114 -2.2955
C 0.1270 1.9371 -1.3375
C 0.9156 0.9401 -0.5431
O 2.0763 0.6591 -0.7456
C 0.1781 0.2133 0.5926
O -0.9108 0.5936 0.9558
C 0.9061 -0.9433 1.2303
C 0.0038 -1.7283 2.1751
C -1.0366 -2.4513 1.4426
N -1.8317 -3.0274 0.8330
H -1.3944 1.9345 -2.8720
H -1.5249 0.5850 -1.7488
H -0.2654 0.5862 -2.9910
H -0.4504 2.5574 -0.6532
H 0.8346 2.5563 -1.8838
H 1.3231 -1.5769 0.4484
H 1.7626 -0.5377 1.7720
H -0.4801 -1.0571 2.8822
H 0.5899 -2.4520 2.7384

**Nc1ccc(C/C(O)=C\[SiH3])cc1**

conformer	shape	ΔE (kJ/mol)
1	H13-N1-C2-C3 -157°; C4-C5-C6-C7 -109°; C5-C6-C7-O8 50°; C6-C7-O8-H19 -16°	0.0
2	H13-N1-C2-C3 -156°; C4-C5-C6-C7 85°; C5-C6-C7-O8 -76°; C6-C7-O8-H19 175°	0.1
3	H13-N1-C2-C3 -156°; C4-C5-C6-C7 88°; C5-C6-C7-O8 -75°; C6-C7-O8-H19 176°	0.2
4	H13-N1-C2-C3 -156°; C4-C5-C6-C7 97°; C5-C6-C7-O8 77°; C6-C7-O8-H19 -176°	0.2
5	H13-N1-C2-C3 27°; C4-C5-C6-C7 76°; C5-C6-C7-O8 -78°; C6-C7-O8-H19 176°	0.6

**CO[C@@H]1N[C@@H]([C@@](C)(C=O)c2cocc2N)CS1**

conformer	shape	ΔE (kJ/mol)
1	C1-O2-C3-N4 -173°; N4-C5-C6-C7 -168°; C5-C6-C8-O9 -12°; C5-C6-C10-C11 113°; C13-C14-N15-H30 -10°; hydrogen bond N4-H···O9 2.20 Å; hydrogen bond N15-H···N4 2.09 Å	0.0
2	C1-O2-C3-N4 -72°; N4-C5-C6-C7 -162°; C5-C6-C8-O9 128°; C5-C6-C10-C11 108°; C13-C14-N15-H30 2°; hydrogen bond N15-H···O9 2.17 Å	0.3
3	C1-O2-C3-N4 -176°; N4-C5-C6-C7 -163°; C5-C6-C8-O9 128°; C5-C6-C10-C11 108°; C13-C14-N15-H30 125°; hydrogen bond N15-H···O9 2.18 Å	0.4
4	C1-O2-C3-N4 57°; N4-C5-C6-C7 59°; C5-C6-C8-O9 24°; C5-C6-C10-C11 124°; C13-C14-N15-H30 18°; hydrogen bond N15-H···O9 2.18 Å	11.5